**Geometry, computed (gas phase, Å, at the energy minimum)**

26
C9H13NO3
C 1.97 1.15 -1.42
H 2.85 2.55 -2.76
C 3.01 2.18 -1.76
C -1.23 -2.81 0.33
H -2.39 2.00 2.70
O 2.29 0.49 -0.30
N 0.27 0.27 0.85
C -1.55 -0.55 -0.69
H 0.96 -1.03 -0.69
H -2.71 -2.33 -1.07
H 4.01 1.76 -1.66
H -2.31 0.08 -1.13
H 0.31 -4.24 1.18
O 0.97 0.94 -2.07
H -0.80 -0.74 -1.46
C -0.94 0.20 0.46
H 2.93 3.00 -1.04
C -2.20 -1.86 -0.23
H -0.77 2.34 2.02
C -1.48 1.57 2.29
H -1.01 0.90 3.00
H -2.96 -1.64 0.53
C -0.41 -3.56 0.78
H 1.82 -1.07 0.86
O -1.91 0.85 1.13
C 1.30 -0.44 0.16
SMILES: C#CCC/C(=N\COC(C)=O)OC